## Enthalpies of isomers, calculated (isolated molecules, 298.15 K, machine-learned potential, ±1.1 kJ/mol)

### C14H20N4O

isomer: ΔH relative to the lowest isomer listed (kJ/mol)
- O=C(Nc1ccccn1)[C@@H]1CC[C@H]2CNCN[C@@H]2C1: 0
- O=C(Nc1ccccn1)[C@@H]1CC[C@H]2CNCN[C@H]2C1: 8
- O=C(Nc1ccccn1)[C@@H]1CC[C@@H]2CNCN[C@H]2C1: 22
- O=C(Nc1ccccn1)[C@@H]1CC[C@@H]2CNCN[C@@H]2C1: 32

### C16H25NOS

- CCO[C@@H]1S[C@@H](CN)CC[C@@H]1CCc1ccccc1: 0
- CCO[C@@H]1S[C@H](CN)CC[C@@H]1CCc1ccccc1: 11
- CCO[C@@H]1S[C@@H](CN)CC[C@H]1CCc1ccccc1: 16
- CCO[C@@H]1S[C@H](CN)CC[C@H]1CCc1ccccc1: 16

### C6H12N2O2S

- NS(=O)(=O)[C@@H]1C[C@H]2CNC[C@H]21: 0
- NS(=O)(=O)[C@@H]1C[C@@H]2CNC[C@@H]21: 4
- NS(=O)(=O)[C@@H]1C[C@@H]2CNC[C@H]21: 105
- NS(=O)(=O)[C@@H]1C[C@H]2CNC[C@@H]21: 114

### C7H12O2S

- CC(=O)[C@@H]1CC[C@H](O)SC1: 0
- CC(=O)[C@@H]1CC[C@@H](O)SC1: 1

### C8H11NO2S

- C=C[C@@H](S/C=C\[N+](=O)[O-])C(=C)C: 0
- C=C[C@@H](S/C=C/[N+](=O)[O-])C(=C)C: 3

### C13H13NO2

- C=CO[C@@H](/C=C/OC)c1ccc(C#N)cc1: 0
- C=CO[C@@H](/C=C\OC)c1ccc(C#N)cc1: 4

### C3H4BrNO2

- O=C1N[C@@H](O)[C@H]1Br: 0
- O=CC[C@@H](Br)N=O: 226

### C8H16N2O5S2

- CO[C@@]1(S)C[C@@H]([C@@H](C[N+](=O)[O-])[C@@H](O)S)OCN1: 0
- CO[C@@]1(S)C[C@@H]([C@H](C[N+](=O)[O-])[C@H](O)S)OCN1: 7
- CO[C@@]1(S)C[C@@H]([C@@H](C[N+](=O)[O-])[C@H](O)S)OCN1: 7
- CO[C@@]1(S)C[C@@H]([C@H](C[N+](=O)[O-])[C@@H](O)S)OCN1: 7